Calculated electron affinities of radicals (gas phase, 298.15 K, ±0.5 kcal/mol)

radical,anion,electron affinity (kcal/mol)
[CH2]C(=O)OC1CC(F)CCC1=O,[CH2-]C(=O)OC1CC(F)CCC1=O,46.1
CC(=O)O[C]1CC(F)CCC1=O,CC(=O)O[C-]1CC(F)CCC1=O,50.8
CC(=O)OC1CC(F)C[CH]C1=O,CC(=O)OC1CC(F)C[CH-]C1=O,50.7
N#C[CH]C(N)CCCl,N#C[CH-]C(N)CCCl,44.4
N#CCC([NH])CCCl,N#CCC([NH-])CCCl,41.6
[CH2]C(=O)OCc1ccco1,[CH2-]C(=O)OCc1ccco1,43.6